## Calculated conformers (gas phase, atoms numbered as in the SMILES, hydrogens last, ±0.4 kJ/mol)

### CC(=O)[C@H](O)/C=C\N

conformer: shape | relative energy (kJ/mol)
1: C1-C2-C4-O5 175°; C2-C4-O5-H13 12°; C2-C4-C6-C7 90°; C6-C7-N8-H16 157°; hydrogen bond O5-H···O3 1.96 Å; hydrogen bond N8-H···O5 2.11 Å | 0.0
2: C1-C2-C4-O5 -171°; C2-C4-O5-H13 -9°; C2-C4-C6-C7 147°; C6-C7-N8-H16 -21°; hydrogen bond O5-H···O3 1.94 Å; hydrogen bond N8-H···O5 2.04 Å | 4.1
3: C1-C2-C4-O5 29°; C2-C4-O5-H13 -172°; C2-C4-C6-C7 -76°; C6-C7-N8-H16 31°; hydrogen bond N8-H···O3 2.10 Å | 5.0
4: C1-C2-C4-O5 -177°; C2-C4-O5-H13 0°; C2-C4-C6-C7 -98°; C6-C7-N8-H16 -22°; hydrogen bond O5-H···O3 1.97 Å | 5.8
5: C1-C2-C4-O5 -172°; C2-C4-O5-H13 -4°; C2-C4-C6-C7 -100°; C6-C7-N8-H16 163°; hydrogen bond O5-H···O3 1.98 Å | 10.2

### OO/C=C/Cl

1: H6-O1-O2-C3 -116°; O1-O2-C3-C4 1° | 0.0
2: H6-O1-O2-C3 -100°; O1-O2-C3-C4 140° | 4.4

### OO/C=C\Cl

1: H6-O1-O2-C3 118°; O1-O2-C3-C4 -171° | 0.0
2: H6-O1-O2-C3 91°; O1-O2-C3-C4 -62° | 8.9